Enthalpies of isomers, calculated (isolated molecules, 298.15 K)

C6H8N2O2 (±0.5 kcal/mol):

isomer: enthalpy above the lowest of these (kcal/mol)
C=C[C@H](NCC#N)C(=O)O: 16.8
[N-]=[N+]=C[C@H]1C[C@@H](C=O)CO1: 56.3
N#C[C@H]1CO[C@H](C(N)=O)C1: 0.0
N#C[C@H]1C[C@H](C(N)=O)CO1: 4.0

C9H9NO4 (±0.2 kcal/mol):

C#CC[C@H]1C(=O)NC(=O)[C@@H]1OC(C)=O: 0.0
C#CC[C@H]1C(=O)NC(=O)[C@H]1OC(C)=O: 1.6

C12H16 (±0.2 kcal/mol):

CC#C[C@@H]1C=C[C@@H](C(C)C)C=C1: 0.1
CC#C[C@@H]1C=C[C@H](C(C)C)C=C1: 0.0

C9H11BrFN5O2 (±0.3 kcal/mol):

CC(=O)Nc1c(F)c(/C=N\O)nc(CNN)c1Br: 0.5
CC(=O)Nc1c(F)c(/C=N/O)nc(CNN)c1Br: 0.0

C8H15NO3 (±0.2 kcal/mol):

CO/C(CCC(C)=O)=N/CCO: 0.0
CO/C(CCC(C)=O)=N\CCO: 3.9

C9H12N2OS (±0.6 kcal/mol):

CSCNc1cccc(C(N)=O)c1: 1.2
CSc1cccc(NCC(N)=O)c1: 0.0

C9H18O (±0.2 kcal/mol):

CC(C)[C@H]1CCC[C@@H]1CO: 0.0
CC(C)[C@H]1CCC[C@H]1CO: 1.8

C13H22F2N4O3SSi (±0.3 kcal/mol):

CN[C@H]([N+](=O)[O-])[C@@](C)(c1snnc1[Si](C)(C)C)[C@H](C(C)=O)C(F)F: 1.5
CN[C@H]([N+](=O)[O-])[C@](C)(c1snnc1[Si](C)(C)C)[C@@H](C(C)=O)C(F)F: 3.2
CN[C@H]([N+](=O)[O-])[C@@](C)(c1snnc1[Si](C)(C)C)[C@@H](C(C)=O)C(F)F: 0.0
CN[C@H]([N+](=O)[O-])[C@](C)(c1snnc1[Si](C)(C)C)[C@H](C(C)=O)C(F)F: 0.3